## Dissociation curves, computed (gas phase, molecules kept rigid in the shapes that they have in contact, zero with the same shapes far apart, ±0.004 eV)

### C=C/C=C/Cl and toluene, Cc1ccccc1, Cl···C

distance (Å): interaction energy (eV)
3.30: -0.114
3.50: -0.182
3.70: -0.197
3.90: -0.188
4.10: -0.168
4.40: -0.133
4.70: -0.102
5.20: -0.064
5.70: -0.040
6.70: -0.017
7.70: -0.008
9.70: -0.002

### N#C[C@@H](Cl)C[SiH3] and methane, C, C···C

3.24: -0.031
3.44: -0.066
3.64: -0.074
3.84: -0.070
4.04: -0.061
4.34: -0.046
4.64: -0.034
5.14: -0.020
5.64: -0.012
6.64: -0.005
7.64: -0.003
9.64: -0.001

### COCO and hydrogen chloride, Cl, O···Cl

2.65: -0.100
2.85: -0.296
3.05: -0.339
3.25: -0.315
3.45: -0.268
3.75: -0.193
4.05: -0.132
4.55: -0.066
5.05: -0.032
6.05: -0.007
7.05: -0.001
9.05: 0.001

### hydrazine, NN and nitrogen, N#N, N···N

2.85: -0.011
3.05: -0.049
3.25: -0.057
3.45: -0.053
3.65: -0.045
3.95: -0.033
4.25: -0.023
4.75: -0.013
5.25: -0.008
6.25: -0.003
7.25: -0.001
9.25: 0.000

### trimethylamine, CN(C)C and N-methylacetamide, CNC(C)=O, N···C

2.77: -0.098
2.97: -0.197
3.17: -0.219
3.37: -0.207
3.57: -0.180
3.87: -0.138
4.17: -0.102
4.67: -0.061
5.17: -0.037
6.17: -0.015
7.17: -0.008
9.17: -0.003

### FC/C=C/CBr and water, O, C···O

2.83: -0.102
3.03: -0.195
3.23: -0.216
3.43: -0.204
3.63: -0.179
3.93: -0.138
4.23: -0.103
4.73: -0.063
5.23: -0.040
6.23: -0.018
7.23: -0.009
9.23: -0.003